## Geometry, computed (isolated molecules, Å, at the energy minimum)

22
C10H8F3N
F -2.49 1.13 0.94
C -0.18 0.65 1.14
H 0.64 -1.11 2.10
H 0.70 0.34 3.10
C -0.26 -1.21 -0.58
H 0.29 2.09 -1.09
C 0.81 -0.04 2.08
C 0.16 1.03 -1.32
C 0.27 0.59 -2.63
C 2.19 0.21 1.65
F -1.65 1.12 2.92
H -0.28 -2.71 -2.10
H 0.48 1.29 -3.42
F -1.96 -0.74 1.88
H 0.20 -1.12 -3.93
C 0.11 -0.76 -2.91
C -0.10 0.14 -0.28
C -1.58 0.54 1.72
N 3.27 0.43 1.29
H 0.03 1.72 1.13
H -0.47 -1.92 0.21
C -0.16 -1.66 -1.89
SMILES: N#CC[C@@H](c1ccccc1)C(F)(F)F

26
C14H10BrN
H -1.85 -1.04 1.75
N 3.39 -2.87 -4.03
H -1.47 1.57 -0.89
C -0.97 0.09 3.35
C 0.55 -1.10 -0.55
C 2.60 -2.28 -3.42
C 0.81 -0.62 -3.28
C -0.27 -0.16 -1.17
H 2.13 -2.53 -0.81
C -1.33 -0.14 2.03
C -0.33 1.27 3.71
H -0.77 0.80 -3.02
C 1.49 -1.80 -1.29
C -0.40 2.00 1.42
H -1.21 -0.65 4.10
C 1.62 -1.56 -2.66
H 0.46 -1.28 0.51
C -0.13 0.07 -2.54
C -0.04 2.22 2.75
H -0.17 2.74 0.67
C -1.32 0.61 -0.41
C -1.04 0.82 1.05
H 0.92 -0.43 -4.34
H 0.45 3.14 3.02
H -0.06 1.45 4.75
Br -3.06 -0.29 -0.69
SMILES: N#Cc1ccc([C@@H](Br)c2ccccc2)cc1

29
C15H12ClN
C 1.09 -2.28 -2.48
C 1.17 -3.38 -3.39
H 1.68 -1.50 0.76
H 1.83 -3.40 -0.81
C -0.39 0.78 1.22
H -3.69 -0.01 1.11
N 1.23 -4.28 -4.12
C 0.72 2.39 -0.27
H -1.28 1.09 4.48
C 1.48 -2.44 -1.15
H 0.23 0.99 -2.41
Cl 2.19 2.83 -1.19
C 0.56 0.03 -2.04
C 0.64 -1.04 -2.93
H -3.47 0.42 3.54
C 0.93 -0.12 -0.71
H 0.63 3.11 0.54
H 0.35 -0.91 -3.96
H -1.73 0.20 -0.36
C 1.39 -1.37 -0.28
C 0.81 0.98 0.32
C -2.73 0.28 1.53
H 0.68 1.32 3.00
C -1.38 0.90 3.42
C -1.63 0.41 0.70
H -0.13 2.50 -0.93
C -0.28 1.03 2.59
C -2.62 0.53 2.89
H 1.71 0.95 0.94
SMILES: N#Cc1ccc([C@@H](CCl)c2ccccc2)cc1